# Bond strengths (calculated, isolated molecules, 298.15 K, ±2 kJ/mol)

## O=CCC(=S)CF

| bond | radicals formed | bond dissociation enthalpy (kJ/mol) |
| --- | --- | --- |
| C-C | [CH]=O + [CH2]C(=S)CF | 265.1 |
| C-C | [CH2]C=O + FC[C]=S | 319.8 |
| C-H | O=CCC(=S)[CH]F + [H] | 329.7 |
| C-H | O=C[CH]C(=S)CF + [H] | 345.1 |
| C-C | O=CC[C]=S + [CH2]F | 355.6 |
| C-H | O=[C]CC(=S)CF + [H] | 371.7 |
| C-F | [CH2]C(=S)CC=O + [F] | 389.7 |

## C=CCC(C)(C)S(C)(=O)=O

| bond | radicals formed | bond dissociation enthalpy (kJ/mol) |
| --- | --- | --- |
| C-S | C=CCC(C)(C)[S](=O)=O + [CH3] | 289.1 |
| C-S | C=CC[C](C)C + C[S](=O)=O | 293.4 |
| C-C | [CH2]C=C + C[C](C)S(C)(=O)=O | 300.6 |
| C-C | C=CC[C](C)S(C)(=O)=O + [CH3] | 363.5 |
| C-H | C=C[CH]C(C)(C)S(C)(=O)=O + [H] | 365.7 |
| C-C | [CH]=C + [CH2]C(C)(C)S(C)(=O)=O | 413.8 |
| C-H | [CH2]C(C)(CC=C)S(C)(=O)=O + [H] | 420.2 |
| C-H | [CH2]S(=O)(=O)C(C)(C)CC=C + [H] | 436.0 |
| C-H | C=[C]CC(C)(C)S(C)(=O)=O + [H] | 449.6 |
| C-H | [CH]=CCC(C)(C)S(C)(=O)=O + [H] | 465.4 |